A distorted molecule, calculated positions (Å) and forces (eV/Å, ±0.009). Atoms in the order of the SMILES, hydrogens last

CC(=O)N[C@H]1C=C1S

Energy above the relaxed shape: 0.767 eV

C1: at (0.796, 0.045, -2.325); force (2.448, 0.304, -1.258)
C2: at (0.771, 0.029, -0.847); force (-3.286, 0.632, 1.959)
O3: at (1.613, -0.468, -0.124); force (-0.092, 0.383, -0.555)
N4: at (-0.475, 0.563, -0.294); force (6.607, -4.519, 1.747)
C5: at (-0.638, 0.646, 1.089); force (-0.451, 0.334, 1.318)
C6: at (-1.803, 0.118, 1.872); force (0.371, -0.130, -0.522)
C7: at (-0.685, -0.506, 2.016); force (0.675, -1.187, -0.092)
S8: at (0.311, -1.805, 2.587); force (0.082, 0.684, -0.506)
H9: at (-0.066, 0.399, -2.872); force (-0.428, -0.255, 0.312)
H10: at (1.634, 0.729, -2.645); force (-0.682, -0.558, 0.401)
H11: at (1.154, -0.948, -2.655); force (-0.541, 0.439, 0.026)
H12: at (-1.052, 0.961, -0.867); force (-4.060, 2.784, -3.962)
H13: at (-0.191, 1.508, 1.489); force (0.679, 1.243, 0.484)
H14: at (-2.830, 0.180, 2.038); force (-1.162, 0.185, 0.261)
H15: at (1.289, -1.407, 1.729); force (-0.160, -0.339, 0.389)

Bond to hydrogen, length, relaxed length, force on H away from its neighbour:
C1–H9 1.081 1.088 0.100
C1–H10 1.128 1.088 -0.959
C1–H11 1.106 1.086 -0.577
N4–H12 0.905 1.004 6.319
C5–H13 1.050 1.087 1.494
C6–H14 1.042 1.073 1.198
S8–H15 1.361 1.343 -0.459